# Weakest bonds of unstable molecules, calculated (gas phase, 298.15 K, ±3 kJ/mol)

| molecule | weakest bond | bond dissociation enthalpy (kJ/mol) |
| --- | --- | --- |
| O=[N+]([O-])N1CCOC(Cc2ccccc2)C1 | N-N | 201 |
| O=C(Cc1ccncc1)OO[N+](=O)[O-] | N-O | 121 |